Bond dissociation enthalpy by substituent, calculated (isolated molecules, 298.15 K, ±0.5 kcal/mol)

substituent: molecule, product, bond dissociation enthalpy (kcal/mol)
methylthio: CSc1ccc(Br)cc1, CSc1c[c]c(Br)cc1 + [H], 112.8
dimethylamino: CN(C)c1ccc(Br)cc1, CN(C)c1c[c]c(Br)cc1 + [H], 113.5
aminomethyl: NCc1ccc(Br)cc1, NCc1c[c]c(Br)cc1 + [H], 113.7
tert-butyl: CC(C)(C)c1ccc(Br)cc1, CC(C)(C)c1c[c]c(Br)cc1 + [H], 113.7
isopropyl: CC(C)c1ccc(Br)cc1, CC(C)c1c[c]c(Br)cc1 + [H], 113.8
amino: Nc1ccc(Br)cc1, Nc1c[c]c(Br)cc1 + [H], 113.8
cyclopropyl: Brc1ccc(C2CC2)cc1, Brc1[c]cc(C2CC2)cc1 + [H], 113.8
acetamido: CC(=O)Nc1ccc(Br)cc1, CC(=O)Nc1c[c]c(Br)cc1 + [H], 113.9
vinyl: C=Cc1ccc(Br)cc1, C=Cc1c[c]c(Br)cc1 + [H], 113.9
methylperoxy: COOc1ccc(Br)cc1, COOc1c[c]c(Br)cc1 + [H], 113.9
acetyl: CC(=O)c1ccc(Br)cc1, CC(=O)c1c[c]c(Br)cc1 + [H], 114.1
bromo: Brc1ccc(Br)cc1, Brc1[c]cc(Br)cc1 + [H], 114.2
dimethoxyphosphoryl: COP(=O)(OC)c1ccc(Br)cc1, COP(=O)(OC)c1c[c]c(Br)cc1 + [H], 114.2
formyl: O=Cc1ccc(Br)cc1, O=Cc1c[c]c(Br)cc1 + [H], 114.2
chloro: Clc1ccc(Br)cc1, Clc1c[c]c(Br)cc1 + [H], 114.2
methoxycarbonyl: COC(=O)c1ccc(Br)cc1, COC(=O)c1c[c]c(Br)cc1 + [H], 114.3
phosphono: O=P(O)(O)c1ccc(Br)cc1, O=P(O)(O)c1c[c]c(Br)cc1 + [H], 114.3
methylsulfonyloxy: CS(=O)(=O)Oc1ccc(Br)cc1, CS(=O)(=O)Oc1c[c]c(Br)cc1 + [H], 114.4
trifluoromethyl: FC(F)(F)c1ccc(Br)cc1, FC(F)(F)c1c[c]c(Br)cc1 + [H], 114.7
nitro: O=[N+]([O-])c1ccc(Br)cc1, O=[N+]([O-])c1c[c]c(Br)cc1 + [H], 114.8